Bonds broken and formed (computed, isolated molecules, 298.15 K, bond dissociation enthalpies in kcal/mol, ±0.5 kcal/mol)

O=C(O)c1ccnc(S)n1 + [H][H] -> O=Cc1ccnc(S)n1 + O: ΔH 4.6 kcal/mol
  broken: C-O in O=C(O)c1ccnc(S)n1 113.0, H-H in [H][H] 104.1
  formed: C-H in O=Cc1ccnc(S)n1 93.9, O-H in O 118.6

O=C(O)c1nccc(-c2ccccc2)n1 + C -> Cc1cc(-c2ccccc2)nc(C(=O)O)n1 + [H][H]: ΔH 6.7 kcal/mol
  broken: C-H in O=C(O)c1nccc(-c2ccccc2)n1 108.5, C-H in C 104.7
  formed: C-C in Cc1cc(-c2ccccc2)nc(C(=O)O)n1 102.4, H-H in [H][H] 104.1

O=C(O)c1nccc(C2CC2)n1 + S -> SC1CC1 + O=C(O)c1ncccn1: ΔH 13.7 kcal/mol
  broken: C-C in O=C(O)c1nccc(C2CC2)n1 113.7, S-H in S 90.9
  formed: C-S in SC1CC1 83.5, C-H in O=C(O)c1ncccn1 107.4

O=C(O)c1nccc(F)n1 + [H][H] -> O=Cc1nccc(F)n1 + O: ΔH 3.4 kcal/mol
  broken: C-O in O=C(O)c1nccc(F)n1 109.6, H-H in [H][H] 104.1
  formed: C-H in O=Cc1nccc(F)n1 91.7, O-H in O 118.6